Computed bond dissociation enthalpies (gas phase, 298.15 K, machine-learned potential, ±0.5 kcal/mol)

CCN1CCC(OC(C)=O)CC1=O:

bond: radicals formed | bond dissociation enthalpy (kcal/mol)
- C-C: [CH3] + [CH2]N1CCC(OC(C)=O)CC1=O | 83.4
- C-N: [CH2]C + CC(=O)OC1CC[N]C(=O)C1 | 93.1
- C-O: CCN1CC[CH]CC1=O + CC([O])=O | 90.2
- C-O: CCN1CCC([O])CC1=O + C[C]=O | 101.1
- C-C: CCN1CCC(O[C]=O)CC1=O + [CH3] | 94.2
- C-H: [CH2]CN1CCC(OC(C)=O)CC1=O + [H] | 102.0
- C-H: C[CH]N1CCC(OC(C)=O)CC1=O + [H] | 94.3
- C-H: CCN1[CH]CC(OC(C)=O)CC1=O + [H] | 90.8
- C-H: CCN1C[CH]C(OC(C)=O)CC1=O + [H] | 100.4
- C-H: CCN1CC[C](OC(C)=O)CC1=O + [H] | 99.6
- C-H: [CH2]C(=O)OC1CCN(CC)C(=O)C1 + [H] | 98.6
- C-H: CCN1CCC(OC(C)=O)[CH]C1=O + [H] | 95.5

CNS(=O)(=O)c1cccc(C(N)=O)c1:

- C-N: [CH3] + [NH]S(=O)(=O)c1cccc(C(N)=O)c1 | 89.0
- N-S: C[NH] + NC(=O)c1cccc([S](=O)=O)c1 | 74.8
- C-S: CN[S](=O)=O + NC(=O)c1c[c]ccc1 | 85.3
- C-C: CNS(=O)(=O)c1c[c]ccc1 + N[C]=O | 101.0
- C-N: CNS(=O)(=O)c1cccc([C]=O)c1 + [NH2] | 99.5
- C-H: [CH2]NS(=O)(=O)c1cccc(C(N)=O)c1 + [H] | 96.0
- N-H: C[N]S(=O)(=O)c1cccc(C(N)=O)c1 + [H] | 101.1
- C-H: CNS(=O)(=O)c1[c]ccc(C(N)=O)c1 + [H] | 114.4
- C-H: CNS(=O)(=O)c1c[c]cc(C(N)=O)c1 + [H] | 113.3
- C-H: CNS(=O)(=O)c1cc[c]c(C(N)=O)c1 + [H] | 112.3
- N-H: CNS(=O)(=O)c1cccc(C([NH])=O)c1 + [H] | 111.4
- C-H: CNS(=O)(=O)c1[c]c(C(N)=O)ccc1 + [H] | 112.6

ON=CCc1ccc(F)cc1:

- N-O: [OH] + [N]=CCc1ccc(F)cc1 | 61.9
- C-C: [CH]=NO + [CH2]c1ccc(F)cc1 | 84.9
- C-C: [CH2]C=NO + Fc1cc[c]cc1 | 88.9
- C-F: ON=CCc1cc[c]cc1 + [F] | 126.6
- O-H: [O]N=CCc1ccc(F)cc1 + [H] | 84.6
- C-H: ON=[C]Cc1ccc(F)cc1 + [H] | 105.1
- C-H: ON=C[CH]c1ccc(F)cc1 + [H] | 79.0
- C-H: ON=CCc1[c]cc(F)cc1 + [H] | 113.0
- C-H: ON=CCc1c[c]c(F)cc1 + [H] | 115.1

OCc1cnc(CO)nc1:

- C-O: [OH] + [CH2]c1cnc(CO)nc1 | 81.3
- C-C: [CH2]O + OCc1nc[c]cn1 | 100.9
- C-C: OCc1cn[c]nc1 + [CH2]O | 100.3
- C-O: [CH2]c1ncc(CO)cn1 + [OH] | 85.5
- O-H: [O]Cc1cnc(CO)nc1 + [H] | 105.7
- C-H: O[CH]c1cnc(CO)nc1 + [H] | 83.1
- C-H: OCc1[c]nc(CO)nc1 + [H] | 106.1
- C-H: O[CH]c1ncc(CO)cn1 + [H] | 79.8
- O-H: [O]Cc1ncc(CO)cn1 + [H] | 109.2

CC(C)c1cccc(CCl)c1:

- C-C: [CH3] + C[CH]c1cccc(CCl)c1 | 76.6
- C-C: C[CH]C + ClCc1c[c]ccc1 | 101.1
- C-C: CC(C)c1c[c]ccc1 + [CH2]Cl | 100.7
- C-Cl: [CH2]c1cccc(C(C)C)c1 + [Cl] | 71.7
- C-H: [CH2]C(C)c1cccc(CCl)c1 + [H] | 101.6
- C-H: C[C](C)c1cccc(CCl)c1 + [H] | 86.8
- C-H: CC(C)c1[c]ccc(CCl)c1 + [H] | 112.3
- C-H: CC(C)c1c[c]cc(CCl)c1 + [H] | 112.6
- C-H: CC(C)c1cc[c]c(CCl)c1 + [H] | 113.4
- C-H: CC(C)c1cccc([CH]Cl)c1 + [H] | 86.4
- C-H: CC(C)c1[c]c(CCl)ccc1 + [H] | 112.4

[N-]=[N+]=CC(=O)CF:

- C-C: [CH]=[N+]=[N-] + O=[C]CF | 86.2
- C-C: [N-]=[N+]=C[C]=O + [CH2]F | 78.7
- C-F: [CH2]C(=O)C=[N+]=[N-] + [F] | 100.6
- C-H: [N-]=[N+]=[C]C(=O)CF + [H] | 102.6
- C-H: [N-]=[N+]=CC(=O)[CH]F + [H] | 90.2